Calculated geometry (gas phase, Å, at the energy minimum)

29
C13H14N2
H -0.3253 0.7365 1.2343
C 2.3012 -2.7293 2.3797
C 1.8397 -0.0658 2.4187
C -0.0675 -0.2303 0.7814
C -2.4659 2.1069 -3.0046
H -1.9190 -0.7056 0.0807
H -3.2122 2.6231 -3.5916
N 3.1024 -1.9784 3.1407
N -1.2128 -1.1265 0.6720
H -0.0907 2.7024 -0.6618
H -1.7970 3.8808 -1.9959
C -1.6714 2.8129 -2.1065
C 2.8594 -0.6655 3.1468
C -0.7110 2.1474 -1.3548
C -2.2892 0.7360 -3.1474
C 1.2568 -2.2255 1.6137
C 0.4784 0.0548 -0.6268
C -0.5266 0.7696 -1.4863
H -1.6322 -1.2720 1.5813
H 2.5060 -3.7922 2.3846
H -2.8984 0.1817 -3.8475
C 1.0123 -0.8557 1.6269
H 1.6909 1.0048 2.4759
H 0.7585 -0.8981 -1.0784
H 1.3821 0.6578 -0.5279
C -1.3255 0.0733 -2.3928
H 0.6362 -2.8838 1.0234
H 3.5099 -0.0649 3.7698
H -1.1892 -0.9943 -2.5075
SMILES: N[C@H](Cc1ccccc1)c1ccncc1

27
C8H14N2O2S
H -2.0589 -0.7113 1.4956
C -0.2467 0.9083 0.8080
C -0.9218 0.9228 -0.5653
H 0.1493 -0.0956 0.9815
C 0.5175 -3.3206 -0.8457
H 1.4890 -3.2767 -1.3320
H 2.4232 0.5463 0.1567
H 1.3122 1.9379 1.8724
C 0.0009 0.3977 -1.6548
H -1.8311 0.3307 -0.5538
H 0.5259 2.9053 0.6383
C -1.2868 1.1581 1.8851
N 0.4462 -0.9794 -1.4375
H 1.3068 -1.2129 -1.9019
N -2.1129 0.1007 2.0895
C 0.8993 1.9063 0.8632
C -0.1971 -1.9908 -0.7988
S 1.4575 1.4601 -1.8412
H -0.5042 0.4668 -2.6205
C 2.0017 1.5161 -0.1113
H 2.8120 2.2438 -0.1047
H -2.8894 0.2166 2.7137
O -1.3704 2.2042 2.5020
H -1.1803 1.9498 -0.8273
H -0.1169 -4.0276 -1.3756
O -1.2624 -1.8754 -0.2084
H 0.6373 -3.6812 0.1729
SMILES: CC(=O)N[C@H]1C[C@H](C(N)=O)CCS1

18
C6H10BrN
N -0.1165 2.1613 0.9626
H 1.6658 -0.7674 1.7362
H -0.5825 -1.5405 -1.4145
H 2.3364 -1.6193 -1.0009
C 1.4157 -0.4721 0.7205
H 0.7693 1.9039 1.3988
C -0.0698 -0.2410 0.3769
H -2.2441 2.3930 -0.2426
C 0.1913 -0.8961 -1.0046
C -1.9340 1.3587 -0.3231
H 0.4678 -0.1430 -1.7434
H 2.0211 0.3893 0.4350
H -1.8693 1.0452 -1.3612
H -0.7042 -0.9018 0.9699
C 1.4440 -1.5517 -0.3848
C -0.6424 1.1418 0.4074
Br -3.3606 0.2745 0.4481
H 1.2120 -2.5349 0.0198
SMILES: N=C(CBr)C1CCC1

28
C11H16O
O -1.3224 -0.2361 1.9750
C -1.3198 0.5646 1.0665
H 0.8549 1.8408 2.2305
C 1.7377 -2.1817 -1.0263
H 1.5979 -2.8254 -1.8884
H 0.9750 -0.7051 1.2352
C -1.6140 -1.5849 -1.6990
C 0.9894 -0.1534 0.2931
C 2.7571 -2.4202 -0.2023
H 0.3137 3.6814 -0.1643
H -3.4101 0.9818 1.2210
C -0.6589 -1.7231 -0.7799
H -0.8420 -2.3236 0.1052
H -2.4266 2.3238 0.5709
H 0.7198 -0.5012 -1.8008
H 3.4407 -3.2344 -0.3935
H -0.2460 1.3869 -0.6005
H -1.4513 -0.9889 -2.5887
C -2.5709 1.2432 0.5841
H 2.9403 -1.8197 0.6771
H 1.0333 4.1503 1.4725
C 0.6306 3.3836 0.8271
H 1.9902 0.2637 0.1686
C -0.0140 0.9953 0.3940
C 0.7042 -1.0936 -0.8780
H -2.7686 0.9235 -0.4399
H -2.5755 -2.0659 -1.5908
C 0.5350 2.1183 1.2316
SMILES: C=CC(C=C)C[C@H](C=C)C(C)=O

31
C8H14N3O4PS
N 1.3889 -2.0407 -2.2656
H -1.7833 3.0356 -2.3716
H -1.7956 1.2566 -2.4782
C -0.2776 0.5466 1.4575
H 1.5237 -1.9958 -3.2660
H 0.7031 1.3157 3.8682
H 1.6287 -2.9284 -1.8434
N 0.0479 -1.5743 0.8455
H -0.2201 2.5254 1.7188
C -0.1656 0.5117 0.0127
H -2.5587 2.0901 -1.1010
H -0.4951 2.6166 4.0362
H -1.0147 0.9356 4.0670
H 2.0564 1.6687 -1.6980
H 0.8484 1.1879 -2.9129
O -0.9953 -2.7078 -1.6851
H 0.5917 -4.2477 2.2076
C 0.0292 -0.8125 -0.3207
H -0.1234 -1.1136 2.9367
C -1.7275 2.1061 -1.8046
C 1.1082 1.9309 -2.1659
P -0.1593 2.1187 -0.8596
C -0.1417 -0.7230 1.9382
O -0.4818 -0.5952 -2.8506
S -0.1354 -1.5904 -1.8881
O 1.0539 -3.5113 0.1112
N -0.5400 1.6889 2.1837
C 0.4909 -2.8792 0.9664
H 1.2277 2.9049 -2.6410
C -0.3131 1.6341 3.6101
O 0.2297 -3.3544 2.1926
SMILES: CNc1cn(C(=O)O)c(S(N)(=O)=O)c1P(C)C